## Effects of one substituent, calculated (gas phase, 298.15 K, ±0.02 eV)

### Bond dissociation enthalpy

substituent: molecule, product, bond dissociation enthalpy (eV)
- bromo: CC(C)CBr, C[C](C)CBr + [H], 4.010
- tert-butyl: CC(C)CC(C)(C)C, C[C](C)CC(C)(C)C + [H], 4.093
- methylsulfonyl: CC(C)CS(C)(=O)=O, C[C](C)CS(C)(=O)=O + [H], 4.099
- chloro: CC(C)CCl, C[C](C)CCl + [H], 4.116
- mercapto: CC(C)CS, C[C](C)CS + [H], 4.123
- methylthio: CSCC(C)C, CSC[C](C)C + [H], 4.140
- trifluoromethyl: CC(C)CC(F)(F)F, C[C](C)CC(F)(F)F + [H], 4.168
- benzyl: CC(C)CCc1ccccc1, C[C](C)CCc1ccccc1 + [H], 4.175
- dimethylamino: CC(C)CN(C)C, C[C](C)CN(C)C + [H], 4.178
- nitro: CC(C)C[N+](=O)[O-], C[C](C)C[N+](=O)[O-] + [H], 4.179
- isopropyl: CC(C)CC(C)C, C[C](C)CC(C)C + [H], 4.180
- aminomethyl: CC(C)CCN, C[C](C)CCN + [H], 4.186
- formyl: CC(C)CC=O, C[C](C)CC=O + [H], 4.190
- hydroxymethyl: CC(C)CCO, C[C](C)CCO + [H], 4.191
- acetyl: CC(=O)CC(C)C, C[C](C)CC(C)=O + [H], 4.193
- H: CC(C)C (isobutane), C[C](C)C + [H], 4.196
- methyl: CCC(C)C, CC[C](C)C + [H], 4.202
- phenyl: CC(C)Cc1ccccc1, C[C](C)Cc1ccccc1 + [H], 4.202
- cyclopropyl: CC(C)CC1CC1, C[C](C)CC1CC1 + [H], 4.206
- fluoro: CC(C)CF, C[C](C)CF + [H], 4.208
- carboxy: CC(C)CC(=O)O, C[C](C)CC(=O)O + [H], 4.209
- amino: CC(C)CN, C[C](C)CN + [H], 4.210
- methoxycarbonyl: COC(=O)CC(C)C, COC(=O)C[C](C)C + [H], 4.210
- hydroxy: CC(C)CO, C[C](C)CO + [H], 4.211
- carbamoyl: CC(C)CC(N)=O, C[C](C)CC(N)=O + [H], 4.213
- vinyl: C=CCC(C)C, C=CC[C](C)C + [H], 4.218
- acetamido: CC(=O)NCC(C)C, C[C](C)CNC(C)=O + [H], 4.228
- acetoxy: CC(=O)OCC(C)C, C[C](C)COC(C)=O + [H], 4.229
- ethynyl: C#CCC(C)C, C#CC[C](C)C + [H], 4.245
- methoxy: COCC(C)C, COC[C](C)C + [H], 4.245
- cyano: CC(C)CC#N, C[C](C)CC#N + [H], 4.249

### Deprotonation enthalpy

substituent: molecule, product, deprotonation enthalpy (eV)
- propynyl: C=CC(C=O)OC(=O)CC#CC, C=CC(C=O)OC(=O)[CH-]C#CC, 14.983
- 4-aminophenyl: C=CC(C=O)OC(=O)Cc1ccc(N)cc1, C=CC(C=O)OC(=O)[CH-]c1ccc(N)cc1, 15.002
- 2-hydroxyethyl: C=CC(C=O)OC(=O)CCCO, C=CC(C=O)OC(=O)[CH-]CCO, 15.217
- propargyl: C#CCCC(=O)OC(C=C)C=O, C#CC[CH-]C(=O)OC(C=C)C=O, 15.388
- hydroxymethyl: C=CC(C=O)OC(=O)CCO, C=CC(C=O)OC(=O)[CH-]CO, 15.470
- H: C=CC(C=O)OC(C)=O, C=CC(C=O)OC([CH2-])=O, 15.599

### Loss of water

substituent: molecule, product, reaction enthalpy (eV)
- propynyl: CC#CC(O)CCC(=O)O, CC#CC=CCC(=O)O + O, 0.334
- phenyl: O=C(O)CCC(O)c1ccccc1, O=C(O)CC=Cc1ccccc1 + O, 0.417
- 4-nitrophenyl: O=C(O)CCC(O)c1ccc([N+](=O)[O-])cc1, O=C(O)CC=Cc1ccc([N+](=O)[O-])cc1 + O, 0.428
- H: O=C(O)CCCO, C=CCC(=O)O + O, 0.456
- carboxy: O=C(O)CCC(O)C(=O)O, O=C(O)C=CCC(=O)O + O, 0.481
- amino: NC(O)CCC(=O)O, NC=CCC(=O)O + O, 0.510
- hydroxy: O=C(O)CCC(O)O, O=C(O)CC=CO + O, 0.659
- acetoxy: CC(=O)OC(O)CCC(=O)O, CC(=O)OC=CCC(=O)O + O, 0.858